**Computed reaction energies (isolated molecules, 298.15 K, machine-learned potential, ±2 kJ/mol)**

| reaction | type | heat of reaction (kJ/mol) | ΔG (kJ/mol) |
| --- | --- | --- | --- |
| CC(=O)NCC(N)=O + O (water) → CC(=O)O (acetic acid) + NCC(N)=O | hydrolysis of the C(=O)-N bond | 24 | 17 |
| CC(=O)NCC(N)=O + ClCl (chlorine) → CC(=O)NC(Cl)C(N)=O + Cl (hydrogen chloride) | chlorination of a saturated carbon | -107 | -104 |
| CC(=O)NCC(N)=O + ClCl (chlorine) → NC(=O)CNC(=O)CCl + Cl (hydrogen chloride) | chlorination of a saturated carbon | -110 | -105 |
| CC(=O)NCC(N)=O + O (water) → CC(=O)NCC(=O)O + N (ammonia) | hydrolysis of the C(=O)-N bond | 10 | 8 |
| CC(C)(C)CC(N)=O + C (methane) → CC(C)(C)C (neopentane) + CC(N)=O (acetamide) | exchange of groups with methane | 7 | 0 |
| CC(C)(C)CC(N)=O + ClCl (chlorine) → CC(C)(C)C(Cl)C(N)=O + Cl (hydrogen chloride) | chlorination of a saturated carbon | -122 | -117 |
| CC(C)(C)CC(N)=O + ClCl (chlorine) → CC(C)(CCl)CC(N)=O + Cl (hydrogen chloride) | chlorination of a saturated carbon | -128 | -123 |
| CC(C)(C)CC(N)=O + C (methane) → CCC(C)(C)C + NC=O (formamide) | exchange of groups with methane | 37 | 27 |
| CS(=O)(=O)CC(N)=O + C (methane) → CC(N)=O (acetamide) + CS(C)(=O)=O (dimethyl sulfone) | exchange of groups with methane | 12 | -1 |
| CS(=O)(=O)CC(N)=O + C (methane) → CCS(C)(=O)=O + NC=O (formamide) | exchange of groups with methane | 34 | 22 |
| CS(=O)(=O)CC(N)=O + ClCl (chlorine) → NC(=O)CS(=O)(=O)CCl + Cl (hydrogen chloride) | chlorination of a saturated carbon | -90 | -88 |
| CS(=O)(=O)CC(N)=O + O (water) → CS(=O)(=O)CC(=O)O + N (ammonia) | hydrolysis of the C(=O)-N bond | 19 | 19 |
| C[Si](C)(C)CC(N)=O + O (water) → C[Si](C)(C)CC(=O)O + N (ammonia) | hydrolysis of the C(=O)-N bond | 1 | 1 |
| C[Si](C)(C)CC(N)=O + ClCl (chlorine) → C[Si](C)(CCl)CC(N)=O + Cl (hydrogen chloride) | chlorination of a saturated carbon | -114 | -110 |
| C[Si](C)(C)CC(N)=O + C (methane) → CC(N)=O (acetamide) + C[Si](C)(C)C | exchange of groups with methane | 14 | 6 |
| C[Si](C)(C)CC(N)=O + C (methane) → CC[Si](C)(C)C + NC=O (formamide) | exchange of groups with methane | 52 | 41 |
| NC(=O)CBr + Cl (hydrogen chloride) → NC(=O)CCl + Br (hydrogen bromide) | exchange of bromine for chlorine | 8 | 8 |
| NC(=O)CBr + C (methane) → CCBr (bromoethane) + NC=O (formamide) | exchange of groups with methane | 27 | 19 |
| NC(=O)CBr + ClCl (chlorine) → NC(=O)C(Cl)Br + Cl (hydrogen chloride) | chlorination of a saturated carbon | -98 | -95 |
| NC(=O)CBr + C (methane) → CBr (bromomethane) + CC(N)=O (acetamide) | exchange of groups with methane | 9 | 0 |
| NC(=O)CC(F)F + O (water) → N (ammonia) + O=C(O)CC(F)F | hydrolysis of the C(=O)-N bond | 7 | 8 |
| NC(=O)CC(F)F + C (methane) → CCC(F)F + NC=O (formamide) | exchange of groups with methane | 29 | 20 |
| NC(=O)CC(F)F + C (methane) → CC(F)F + CC(N)=O (acetamide) | exchange of groups with methane | 3 | -10 |
| NC(=O)CC(F)F + ClCl (chlorine) → NC(=O)C(Cl)C(F)F + Cl (hydrogen chloride) | chlorination of a saturated carbon | -107 | -103 |